## Conformers (calculated, isolated molecules, atoms numbered as in the SMILES, hydrogens last, from a machine-learned potential, ±0.4 kJ/mol)

### C=C/C=C(/CC#N)C(=O)C1CC1

{"conformer": "1", "shape": "C1-C2-C3-C4 177°; C3-C4-C5-C6 4°; C3-C4-C8-O9 145°; C4-C8-C10-C11 -155°", "delta_e_kj_per_mol": 0.0}
{"conformer": "2", "shape": "C1-C2-C3-C4 -178°; C3-C4-C5-C6 -117°; C3-C4-C8-O9 -138°; C4-C8-C10-C11 -141°", "delta_e_kj_per_mol": 4.5}
{"conformer": "3", "shape": "C1-C2-C3-C4 179°; C3-C4-C5-C6 96°; C3-C4-C8-O9 27°; C4-C8-C10-C11 -138°", "delta_e_kj_per_mol": 8.3}
{"conformer": "4", "shape": "C1-C2-C3-C4 -42°; C3-C4-C5-C6 3°; C3-C4-C8-O9 140°; C4-C8-C10-C11 152°", "delta_e_kj_per_mol": 11.8}

### C=C/C=C(\CC#N)C(=O)C1CC1

{"conformer": "1", "shape": "C1-C2-C3-C4 179°; C3-C4-C5-C6 68°; C3-C4-C8-O9 167°; C4-C8-C10-C11 -154°", "delta_e_kj_per_mol": 0.0}
{"conformer": "2", "shape": "C1-C2-C3-C4 179°; C3-C4-C5-C6 98°; C3-C4-C8-O9 16°; C4-C8-C10-C11 -139°", "delta_e_kj_per_mol": 8.7}
{"conformer": "3", "shape": "C1-C2-C3-C4 180°; C3-C4-C5-C6 -94°; C3-C4-C8-O9 -19°; C4-C8-C10-C11 -160°", "delta_e_kj_per_mol": 8.8}
{"conformer": "4", "shape": "C1-C2-C3-C4 -40°; C3-C4-C5-C6 96°; C3-C4-C8-O9 161°; C4-C8-C10-C11 -153°", "delta_e_kj_per_mol": 9.8}

### CP(C)(=O)CC(=O)NCBr

{"conformer": "1", "shape": "C1-P2-C5-C6 -174°; P2-C5-C6-O7 130°; C5-C6-N8-C9 171°; C6-N8-C9-Br10 -82°; hydrogen bond N8-H···O4 1.99 Å", "delta_e_kj_per_mol": 0.0}
{"conformer": "2", "shape": "C1-P2-C5-C6 179°; P2-C5-C6-O7 -139°; C5-C6-N8-C9 173°; C6-N8-C9-Br10 -91°; hydrogen bond N8-H···O4 2.00 Å", "delta_e_kj_per_mol": 5.3}
{"conformer": "3", "shape": "C1-P2-C5-C6 55°; P2-C5-C6-O7 -98°; C5-C6-N8-C9 6°; C6-N8-C9-Br10 79°", "delta_e_kj_per_mol": 13.9}

### Cc1c(Cl)c([P@@](C)CC(=O)O)c(F)c2c(NN)[nH]nc12

{"conformer": "1", "shape": "C3-C5-P6-C7 172°; C5-P6-C8-C9 -52°; P6-C8-C9-O10 84°; C8-C9-O11-H29 178°; C14-C15-N16-N17 160°", "delta_e_kj_per_mol": 0.0}
{"conformer": "2", "shape": "C3-C5-P6-C7 87°; C5-P6-C8-C9 176°; P6-C8-C9-O10 80°; C8-C9-O11-H29 177°; C14-C15-N16-N17 -162°", "delta_e_kj_per_mol": 4.3}
{"conformer": "3", "shape": "C3-C5-P6-C7 134°; C5-P6-C8-C9 80°; P6-C8-C9-O10 101°; C8-C9-O11-H29 177°; C14-C15-N16-N17 -162°", "delta_e_kj_per_mol": 5.2}
{"conformer": "4", "shape": "C3-C5-P6-C7 69°; C5-P6-C8-C9 -52°; P6-C8-C9-O10 -18°; C8-C9-O11-H29 178°; C14-C15-N16-N17 -162°", "delta_e_kj_per_mol": 9.5}

### CO[C@@H]1CC[C@H](S(C)(=O)=O)[C@@H](SC)C1

{"conformer": "1", "shape": "C1-O2-C3-C4 -166°; C5-C6-S7-C8 -85°; C6-C11-S12-C13 54°; O2 on C3 axial; S7 on C6 equatorial; S12 on C11 equatorial", "delta_e_kj_per_mol": 0.0}
{"conformer": "2", "shape": "C1-O2-C3-C4 -72°; C5-C6-S7-C8 -87°; C6-C11-S12-C13 54°; O2 on C3 axial; S7 on C6 equatorial; S12 on C11 equatorial", "delta_e_kj_per_mol": 0.1}
{"conformer": "3", "shape": "C1-O2-C3-C4 -166°; C5-C6-S7-C8 63°; C6-C11-S12-C13 -79°; O2 on C3 equatorial; S7 on C6 axial; S12 on C11 axial", "delta_e_kj_per_mol": 0.9}
{"conformer": "4", "shape": "C1-O2-C3-C4 -74°; C5-C6-S7-C8 163°; C6-C11-S12-C13 -76°; O2 on C3 equatorial; S7 on C6 axial; S12 on C11 axial", "delta_e_kj_per_mol": 3.4}
{"conformer": "5", "shape": "C1-O2-C3-C4 -161°; C5-C6-S7-C8 -52°; C6-C11-S12-C13 -77°; O2 on C3 equatorial; S7 on C6 axial; S12 on C11 axial", "delta_e_kj_per_mol": 7.6}

### CO[C@@H]1CC[C@H](S(C)(=O)=O)[C@H](SC)C1

{"conformer": "1", "shape": "C1-O2-C3-C4 -69°; C5-C6-S7-C8 -50°; C6-C11-S12-C13 103°; O2 on C3 axial; S7 on C6 equatorial; S12 on C11 axial", "delta_e_kj_per_mol": 0.0}
{"conformer": "2", "shape": "C1-O2-C3-C4 -69°; C5-C6-S7-C8 154°; C6-C11-S12-C13 67°; O2 on C3 equatorial; S7 on C6 axial; S12 on C11 equatorial", "delta_e_kj_per_mol": 5.6}
{"conformer": "3", "shape": "C1-O2-C3-C4 -70°; C5-C6-S7-C8 160°; C6-C11-S12-C13 163°; O2 on C3 equatorial; S7 on C6 axial; S12 on C11 equatorial", "delta_e_kj_per_mol": 8.3}
{"conformer": "4", "shape": "C1-O2-C3-C4 -70°; C5-C6-S7-C8 -95°; C6-C11-S12-C13 58°; O2 on C3 equatorial; S7 on C6 axial; S12 on C11 equatorial", "delta_e_kj_per_mol": 9.4}
{"conformer": "5", "shape": "C1-O2-C3-C4 -169°; C5-C6-S7-C8 38°; C6-C11-S12-C13 56°; O2 on C3 equatorial; S7 on C6 axial; S12 on C11 equatorial", "delta_e_kj_per_mol": 13.7}